# Bond dissociation enthalpy by substituent (calculated, isolated molecules, 298.15 K, from a machine-learned potential, ±0.02 eV)

substituent	molecule	product	bond dissociation enthalpy (eV)
carboxy	O=C(O)c1ccc(Cc2ccccc2)cc1	O=C(O)c1c[c]c(Cc2ccccc2)cc1 + [H]	4.896
cyclopropyl	c1ccc(Cc2ccc(C3CC3)cc2)cc1	[c]1cc(C2CC2)ccc1Cc1ccccc1 + [H]	4.876
methoxy	COc1ccc(Cc2ccccc2)cc1	COc1c[c]c(Cc2ccccc2)cc1 + [H]	4.872
isopropyl	CC(C)c1ccc(Cc2ccccc2)cc1	CC(C)c1c[c]c(Cc2ccccc2)cc1 + [H]	4.871
fluoro	Fc1ccc(Cc2ccccc2)cc1	Fc1c[c]c(Cc2ccccc2)cc1 + [H]	4.894
ethynyl	C#Cc1ccc(Cc2ccccc2)cc1	C#Cc1c[c]c(Cc2ccccc2)cc1 + [H]	4.906
methylthio	CSc1ccc(Cc2ccccc2)cc1	CSc1c[c]c(Cc2ccccc2)cc1 + [H]	4.874
acetamido	CC(=O)Nc1ccc(Cc2ccccc2)cc1	CC(=O)Nc1c[c]c(Cc2ccccc2)cc1 + [H]	4.877

substituent	molecule	product	bond dissociation enthalpy (eV)
acetamido	CC(=O)Nc1coc(S)n1	CC(=O)Nc1[c]oc(S)n1 + [H]	5.299
H	Sc1ncco1	Sc1nc[c]o1 + [H]	5.287
acetyl	CC(=O)c1coc(S)n1	CC(=O)c1[c]oc(S)n1 + [H]	5.327
carbamoyl	NC(=O)c1coc(S)n1	NC(=O)c1[c]oc(S)n1 + [H]	5.354
carboxy	O=C(O)c1coc(S)n1	O=C(O)c1[c]oc(S)n1 + [H]	5.356
hydroxy	Oc1coc(S)n1	Oc1[c]oc(S)n1 + [H]	5.201
methylsulfonyl	CS(=O)(=O)c1coc(S)n1	CS(=O)(=O)c1[c]oc(S)n1 + [H]	5.383
mercapto	Sc1coc(S)n1	Sc1[c]oc(S)n1 + [H]	5.248

substituent	molecule	product	bond dissociation enthalpy (eV)
chloro	CS(=O)(=O)c1cccc(CCCl)c1	CS(=O)(=O)c1[c]c(CCCl)ccc1 + [H]	4.955
trifluoromethyl	CS(=O)(=O)c1cccc(CCC(F)(F)F)c1	CS(=O)(=O)c1[c]c(CCC(F)(F)F)ccc1 + [H]	4.956
H	CCc1cccc(S(C)(=O)=O)c1	CCc1[c]c(S(C)(=O)=O)ccc1 + [H]	4.953
vinyl	C=CCCc1cccc(S(C)(=O)=O)c1	C=CCCc1[c]c(S(C)(=O)=O)ccc1 + [H]	4.940
carbamoyl	CS(=O)(=O)c1cccc(CCC(N)=O)c1	CS(=O)(=O)c1[c]c(CCC(N)=O)ccc1 + [H]	4.940
acetyl	CC(=O)CCc1cccc(S(C)(=O)=O)c1	CC(=O)CCc1[c]c(S(C)(=O)=O)ccc1 + [H]	4.940
methylsulfonyl	CS(=O)(=O)CCc1cccc(S(C)(=O)=O)c1	CS(=O)(=O)CCc1[c]c(S(C)(=O)=O)ccc1 + [H]	4.920
mercapto	CS(=O)(=O)c1cccc(CCS)c1	CS(=O)(=O)c1[c]c(CCS)ccc1 + [H]	4.950